# Bond lengths and angles of CCCC(=O)CCC#N, calculated (gas phase, atoms numbered as in the SMILES, hydrogens last)

bond	length (Å)
C1-C2	1.522
C2-C3	1.520
C3-C4	1.511
C4=O5	1.211
C4-C6	1.514
C6-C7	1.524
C7-C8	1.462
C8#N9	1.156
C1-H10	1.088
C1-H11	1.091
C1-H12	1.089
C2-H13	1.090
C2-H14	1.090
C3-H15	1.094
C3-H16	1.095
C6-H17	1.092
C6-H18	1.092
C7-H19	1.088
C7-H20	1.088

angle	value (degrees)
C1-C2-C3	112.4
C2-C3-C4	113.8
C3-C4-O5	122.7
C3-C4-C6	116.1
O5-C4-C6	121.1
C4-C6-C7	111.7
C6-C7-C8	111.2
C7-C8-N9	178.4